# Calculated proton affinities (gas phase, 298.15 K, ±0.02 eV)

## CC(=O)OCNC(=O)C(N)C(F)(F)F

| ion formed | atom | proton affinity (eV) |
| --- | --- | --- |
| CC(=O)OCNC(=O)C([NH3+])C(F)(F)F | N | 9.310 |
| CC(=O)OCNC(=[OH+])C(N)C(F)(F)F | O | 9.276 |

## CC(=O)OCNC(=O)C(N)C(N)=O

| ion formed | atom | proton affinity (eV) |
| --- | --- | --- |
| CC(=O)OCNC(=O)C([NH3+])C(N)=O | N | 9.654 |
| CC(=O)OCNC(=[OH+])C(N)C(N)=O | O | 9.513 |
| CC(=O)OCNC(=O)C(N)C(N)=[OH+] | O | 9.423 |

## CC(=O)OCNC(=O)C(N)CN

| ion formed | atom | proton affinity (eV) |
| --- | --- | --- |
| CC(=O)OCNC(=O)C(N)C[NH3+] | N | 9.996 |
| CC(=O)OCNC(=O)C([NH3+])CN | N | 9.892 |
| CC(=O)OCNC(=[OH+])C(N)CN | O | 9.688 |

## CC(=O)OCNC(=O)C(N)Cl

| ion formed | atom | proton affinity (eV) |
| --- | --- | --- |
| CC(=O)OCNC(=O)C([NH3+])Cl | N | 9.277 |
| CC(=O)OCNC(=[OH+])C(N)Cl | O | 9.248 |

## CC(=O)OCNC(=O)C(N)F

| ion formed | atom | proton affinity (eV) |
| --- | --- | --- |
| CC(=O)OCNC(=[OH+])C(N)F | O | 9.264 |
| CC(=O)OCNC(=O)C([NH3+])F | N | 9.226 |

## CC(=O)OCNC(=O)C(N)N

| ion formed | atom | proton affinity (eV) |
| --- | --- | --- |
| CC(=O)OCNC(=O)C(N)[NH3+] | N | 9.649 |
| CC(=O)OCNC(=[OH+])C(N)N | O | 9.502 |

## CC(=O)OCNC(=O)C(N)N(C)C

| ion formed | atom | proton affinity (eV) |
| --- | --- | --- |
| CC(=O)OCNC(=O)C(N)[NH+](C)C | N | 10.063 |
| CC(=O)OCNC(=O)C([NH3+])N(C)C | N | 9.750 |
| CC(=O)OCNC(=[OH+])C(N)N(C)C | O | 9.632 |

## CC(=O)OCNC(=O)C(N)OC(F)(F)F

| ion formed | atom | proton affinity (eV) |
| --- | --- | --- |
| CC(=O)OCNC(=[OH+])C(N)OC(F)(F)F | O | 9.161 |
| CC(=O)OCNC(=O)C([NH3+])OC(F)(F)F | N | 9.143 |